**Calculated enthalpies of isomers (gas phase, 298.15 K, from a machine-learned potential, ±0.2 kcal/mol)**

C8H10O2

isomer	enthalpy above the lowest of these (kcal/mol)
C=CC(=C)/C=C/CC(=O)O	0.0
C=CC(=C)/C=C\CC(=O)O	0.6

C17H19F3N2O2

isomer	enthalpy above the lowest of these (kcal/mol)
NC[C@@]1(C#Cc2ccc(C(N)=O)cc2)CCC[C@@H](OC(F)(F)F)C1	0.0
NC[C@@]1(C#Cc2ccc(C(N)=O)cc2)CCC[C@H](OC(F)(F)F)C1	2.3

C11H11F3OS

isomer	enthalpy above the lowest of these (kcal/mol)
C[S@@](=O)[C@H]1C[C@@H]1c1ccc(C(F)(F)F)cc1	0.0
C[S@@](=O)[C@@H]1C[C@H]1c1ccc(C(F)(F)F)cc1	1.1
C[S@@](=O)[C@H]1C[C@H]1c1ccc(C(F)(F)F)cc1	2.4
C[S@@](=O)[C@@H]1C[C@@H]1c1ccc(C(F)(F)F)cc1	3.4

C13H19N

isomer	enthalpy above the lowest of these (kcal/mol)
C[C@@H]1CCC[C@H](Cc2ccccc2)N1	0.0
C[C@@H]1CCC[C@@H](Cc2ccccc2)N1	2.5